## Calculated bonds broken and formed (gas phase, 298.15 K, bond dissociation enthalpies in kcal/mol, from a machine-learned potential, ±0.7 kcal/mol)

Cc1ccc(C2NC(=O)C2OC(F)(F)F)cc1 + CCl -> C + Cc1ccc(C2NC(=O)C2OC(F)(F)F)c(Cl)c1: ΔH -4.3 kcal/mol
  broken: H-C in Cc1ccc(C2NC(=O)C2OC(F)(F)F)cc1 113.2, C-Cl in CCl 83.6
  formed: H-C in C 104.7, C-Cl in Cc1ccc(C2NC(=O)C2OC(F)(F)F)c(Cl)c1 96.4